Bond dissociation enthalpy by substituent, calculated (isolated molecules, 298.15 K, from a machine-learned potential, ±2 kJ/mol):

substituent,molecule,product,bond dissociation enthalpy (kJ/mol)
aminomethyl,NCCOC(=O)c1cccc(CN)c1,NCCOC(=O)c1c[c]cc(CN)c1 + [H],471
tert-butyl,CC(C)(C)c1cccc(C(=O)OCCN)c1,CC(C)(C)c1c[c]cc(C(=O)OCCN)c1 + [H],471
amino,NCCOC(=O)c1cccc(N)c1,NCCOC(=O)c1c[c]cc(N)c1 + [H],472
cyclopropyl,NCCOC(=O)c1cccc(C2CC2)c1,NCCOC(=O)c1c[c]cc(C2CC2)c1 + [H],472
acetamido,CC(=O)Nc1cccc(C(=O)OCCN)c1,CC(=O)Nc1c[c]cc(C(=O)OCCN)c1 + [H],472
acetyl,CC(=O)c1cccc(C(=O)OCCN)c1,CC(=O)c1c[c]cc(C(=O)OCCN)c1 + [H],472
phenyl,NCCOC(=O)c1cccc(-c2ccccc2)c1,NCCOC(=O)c1c[c]cc(-c2ccccc2)c1 + [H],472
hydroxy,NCCOC(=O)c1cccc(O)c1,NCCOC(=O)c1c[c]cc(O)c1 + [H],473
acetoxy,CC(=O)Oc1cccc(C(=O)OCCN)c1,CC(=O)Oc1c[c]cc(C(=O)OCCN)c1 + [H],473
fluoro,NCCOC(=O)c1cccc(F)c1,NCCOC(=O)c1c[c]cc(F)c1 + [H],474
carboxy,NCCOC(=O)c1cccc(C(=O)O)c1,NCCOC(=O)c1c[c]cc(C(=O)O)c1 + [H],474
trifluoromethyl,NCCOC(=O)c1cccc(C(F)(F)F)c1,NCCOC(=O)c1c[c]cc(C(F)(F)F)c1 + [H],475

substituent	molecule	product	bond dissociation enthalpy (kJ/mol)
H	benzylcyclopropane, c1ccc(CC2CC2)cc1	[c]1ccccc1CC1CC1 + [H]	470
dimethylphosphoryl	CP(C)(=O)c1cccc(CC2CC2)c1	CP(C)(=O)c1cc[c]c(CC2CC2)c1 + [H]	471
methoxymethyl	COCc1cccc(CC2CC2)c1	COCc1cc[c]c(CC2CC2)c1 + [H]	471
sulfooxy	O=S(=O)(O)Oc1cccc(CC2CC2)c1	O=S(=O)(O)Oc1cc[c]c(CC2CC2)c1 + [H]	474
dimethylamino	CN(C)c1cccc(CC2CC2)c1	CN(C)c1cc[c]c(CC2CC2)c1 + [H]	475
hydroperoxy	OOc1cccc(CC2CC2)c1	OOc1cc[c]c(CC2CC2)c1 + [H]	475
methylperoxy	COOc1cccc(CC2CC2)c1	COOc1cc[c]c(CC2CC2)c1 + [H]	475

substituent,molecule,product,bond dissociation enthalpy (kJ/mol)
acetoxy,CC(=O)OCNC(=O)C(N)CO,CC(=O)OCNC(=O)[CH]CO + [NH2],345
carboxy,NC(CO)C(=O)NCC(=O)O,[NH2] + O=C(O)CNC(=O)[CH]CO,351
chloro,NC(CO)C(=O)NCCl,[NH2] + O=C([CH]CO)NCCl,354
amino,NCNC(=O)C(N)CO,NCNC(=O)[CH]CO + [NH2],354
phenyl,NC(CO)C(=O)NCc1ccccc1,[NH2] + O=C([CH]CO)NCc1ccccc1,355
H,CNC(=O)C(N)CO,CNC(=O)[CH]CO + [NH2],355
vinyl,C=CCNC(=O)C(N)CO,C=CCNC(=O)[CH]CO + [NH2],356
cyano,N#CCNC(=O)C(N)CO,N#CCNC(=O)[CH]CO + [NH2],358
methylsulfonyl,CS(=O)(=O)CNC(=O)C(N)CO,CS(=O)(=O)CNC(=O)[CH]CO + [NH2],359
aminomethyl,NCCNC(=O)C(N)CO,NCCNC(=O)[CH]CO + [NH2],360
nitro,NC(CO)C(=O)NC[N+](=O)[O-],[NH2] + O=C([CH]CO)NC[N+](=O)[O-],360
hydroxy,NC(CO)C(=O)NCO,[NH2] + O=C([CH]CO)NCO,362